**Reaction enthalpies from bond strengths (calculated, isolated molecules, 298.15 K, bond dissociation enthalpies in kJ/mol, ±2 kJ/mol)**

C#Cc1cc(CC)[nH]n1 + chlorine, ClCl -> chloroacetylene, C#CCl + CCc1cc(Cl)n[nH]1; broken C-C in C#Cc1cc(CC)[nH]n1 600, Cl-Cl in chlorine, ClCl 242; formed C-Cl in chloroacetylene, C#CCl 459, C-Cl in CCc1cc(Cl)n[nH]1 418; ΔH 842 - 877 = -35 kJ/mol